**Conformers, computed (isolated molecules, atoms numbered as in the SMILES, hydrogens last, ±0.1 kcal/mol)**

O=C(Cl)CC(=O)CCl:

conformer: shape | relative energy (kcal/mol)
1: O1-C2-C4-C5 6°; C2-C4-C5-O6 -124°; C4-C5-C7-Cl8 34° | 0.00
2: O1-C2-C4-C5 -106°; C2-C4-C5-O6 17°; C4-C5-C7-Cl8 -34° | 1.21

12
O=C(Cl)CC(=O)CCl conformer 1, 0.00 kcal/mol
O 1.248 -1.484 0.591
C 0.878 -0.562 1.240
Cl 1.024 -0.567 3.006
C 0.281 0.718 0.724
C 0.044 0.684 -0.774
O 0.527 1.516 -1.502
C -0.800 -0.427 -1.366
Cl -2.124 -0.934 -0.292
H -0.653 0.896 1.255
H 0.963 1.536 0.952
H -1.224 -0.082 -2.302
H -0.166 -1.295 -1.532

12
O=C(Cl)CC(=O)CCl conformer 2, 1.21 kcal/mol
O 2.782 -0.939 0.587
C 1.999 -0.402 -0.118
Cl 2.217 -0.361 -1.884
C 0.750 0.316 0.312
C -0.480 -0.509 -0.020
O -0.417 -1.685 -0.277
C -1.820 0.198 -0.055
Cl -1.950 1.503 1.144
H 0.787 0.468 1.390
H 0.688 1.291 -0.169
H -1.951 0.644 -1.039
H -2.605 -0.526 0.128

CSc1nonc1NO:

1: C1-S2-C3-N4 -8°; N6-C7-N8-O9 -131°; C7-N8-O9-H14 -123° | 0.00
2: C1-S2-C3-N4 5°; N6-C7-N8-O9 -24°; C7-N8-O9-H14 110° | 1.55
3: C1-S2-C3-N4 93°; N6-C7-N8-O9 -129°; C7-N8-O9-H14 -115° | 2.28
4: C1-S2-C3-N4 5°; N6-C7-N8-O9 131°; C7-N8-O9-H14 -59° | 3.13

14
CSc1nonc1NO conformer 1, 0.00 kcal/mol
C 0.220 0.965 -2.473
S 0.615 1.107 -0.722
C -0.256 -0.269 -0.133
N -1.067 -1.002 -0.843
O -1.522 -1.992 0.003
N -0.996 -1.842 1.260
C -0.209 -0.812 1.190
N 0.622 -0.421 2.236
O 0.452 0.977 2.475
H 0.739 1.786 -2.961
H -0.850 1.058 -2.627
H 0.570 0.015 -2.865
H 0.337 -0.892 3.087
H 1.344 1.320 2.374

14
CSc1nonc1NO conformer 2, 1.55 kcal/mol
C 1.387 -0.702 2.383
S 0.033 0.233 1.653
C 0.188 -0.289 0.007
N 1.018 -1.192 -0.429
O 0.795 -1.283 -1.782
N -0.195 -0.410 -2.186
C -0.568 0.203 -1.104
N -1.609 1.119 -1.016
O -1.877 1.727 -2.263
H 1.414 -0.414 3.431
H 2.324 -0.447 1.898
H 1.198 -1.767 2.292
H -1.382 1.868 -0.373
H -2.726 1.353 -2.512

14
CSc1nonc1NO conformer 3, 2.28 kcal/mol
C 1.224 -1.212 1.415
S 1.097 -1.411 -0.380
C 0.699 0.236 -0.808
N 1.605 1.114 -1.145
O 0.932 2.259 -1.454
N -0.426 2.101 -1.285
C -0.579 0.867 -0.906
N -1.830 0.276 -0.759
O -1.926 -0.349 0.521
H 1.433 -2.203 1.812
H 0.287 -0.841 1.820
H 2.044 -0.543 1.657
H -2.551 0.987 -0.778
H -2.009 -1.279 0.292

14
CSc1nonc1NO conformer 4, 3.13 kcal/mol
C -2.527 0.951 -0.029
S -0.784 1.287 -0.337
C -0.130 -0.222 0.206
N -0.835 -1.251 0.587
O 0.075 -2.223 0.950
N 1.359 -1.787 0.758
C 1.255 -0.565 0.329
N 2.351 0.267 0.141
O 2.322 0.893 -1.132
H -2.694 0.750 1.025
H -2.862 0.107 -0.624
H -3.058 1.851 -0.327
H 3.218 -0.246 0.243
H 2.311 0.187 -1.791